Computed deprotonation enthalpies (isolated molecules, 298.15 K, machine-learned potential, ±2 kJ/mol)

CC(C)C(O)C=CC(=O)S(C)(=O)=O

{"ion_formed": "[CH2-]S(=O)(=O)C(=O)C=CC(O)C(C)C", "atom": "C", "deprotonation_enthalpy_kj_per_mol": 1486.8}

CC(=O)C=C(O)CC(C)=O

{"ion_formed": "CC(=O)C=C(O)[CH-]C(C)=O", "atom": "C", "deprotonation_enthalpy_kj_per_mol": 1393.1}
{"ion_formed": "CC(=O)C=C([O-])CC(C)=O", "atom": "O", "deprotonation_enthalpy_kj_per_mol": 1400.9}